## Conformers (calculated, gas phase, atoms numbered as in the SMILES, hydrogens last, ±0.1 kcal/mol)

### CC(=O)[C@@H]1C(=O)OC[C@H]1C#N

conformer	shape	relative energy (kcal/mol)
1	C1-C2-C4-C5 -76°	0.00
2	C1-C2-C4-C5 -77°	0.09

18
CC(=O)[C@@H]1C(=O)OC[C@H]1C#N conformer 1, 0.00 kcal/mol
C -1.9285 -1.4713 -1.0041
C -0.6215 -1.2380 -0.3117
O 0.2221 -2.0898 -0.1565
C -0.3814 0.1851 0.2036
C -0.0358 1.0750 -0.9915
O -0.7844 1.4732 -1.8313
O 1.2859 1.3425 -0.9868
C 1.9532 0.6422 0.0715
C 0.8603 0.2745 1.0875
C 0.7070 1.3039 2.1150
N 0.5823 2.1253 2.9189
H -2.1108 -0.6810 -1.7317
H -2.7302 -1.4226 -0.2657
H -1.9274 -2.4470 -1.4783
H -1.2896 0.5682 0.6638
H 2.4045 -0.2594 -0.3361
H 2.7136 1.3008 0.4763
H 1.0806 -0.6816 1.5573

18
CC(=O)[C@@H]1C(=O)OC[C@H]1C#N conformer 2, 0.09 kcal/mol
C -2.3374 -0.3754 -1.2237
C -0.9781 0.2420 -1.1179
O -0.5460 1.0584 -1.8954
C -0.1223 -0.2120 0.0678
C -0.5867 0.4541 1.3637
O -1.7088 0.6048 1.7401
O 0.4873 0.8817 2.0626
C 1.7070 0.4659 1.4403
C 1.3393 0.2094 -0.0267
C 2.2002 -0.7842 -0.6557
N 2.8793 -1.5924 -1.1272
H -2.8640 -0.2513 -0.2779
H -2.2302 -1.4459 -1.4045
H -2.8894 0.0827 -2.0374
H -0.2320 -1.2899 0.2043
H 2.4343 1.2607 1.5658
H 2.0622 -0.4411 1.9273
H 1.3853 1.1325 -0.6054

### C=C(F)CO/C=C\C1CCC1

conformer	shape	relative energy (kcal/mol)
1	C1-C2-C4-O5 0°; C2-C4-O5-C6 80°; C4-O5-C6-C7 -163°; C6-C7-C8-C9 131°	0.00
2	C1-C2-C4-O5 2°; C2-C4-O5-C6 80°; C4-O5-C6-C7 -158°; C6-C7-C8-C9 -136°	1.29
3	C1-C2-C4-O5 -118°; C2-C4-O5-C6 71°; C4-O5-C6-C7 -157°; C6-C7-C8-C9 36°	1.57
4	C1-C2-C4-O5 1°; C2-C4-O5-C6 -176°; C4-O5-C6-C7 -169°; C6-C7-C8-C9 53°	1.76
5	C1-C2-C4-O5 119°; C2-C4-O5-C6 -71°; C4-O5-C6-C7 153°; C6-C7-C8-C9 -177°	1.89

### FC(F)(F)N1CCNCC1

conformer	shape	relative energy (kcal/mol)
1	F1-C2-N5-C6 -56°; C2 on N5 equatorial	0.00
2	F1-C2-N5-C6 64°; C2 on N5 equatorial	0.62
3	F1-C2-N5-C6 173°; C2 on N5 axial	2.12
4	F1-C2-N5-C6 58°	6.22
5	F1-C2-N5-C6 170°	7.22

19
FC(F)(F)N1CCNCC1 conformer 1, 0.00 kcal/mol
F 1.6147 2.2294 1.3167
C 1.4795 0.9053 1.3979
F 2.6971 0.3621 1.3816
F 0.9741 0.6553 2.6308
N 0.6991 0.4167 0.3465
C -0.6201 1.0515 0.2543
C -1.2845 0.6021 -1.0308
N -1.4057 -0.8490 -1.0182
C -0.0889 -1.4679 -0.9558
C 0.5921 -1.0463 0.3301
H -0.4881 2.1302 0.2499
H -1.2498 0.7688 1.1051
H -0.6875 0.9668 -1.8778
H -2.2788 1.0418 -1.0922
H -1.9001 -1.1640 -1.8410
H -0.2035 -2.5508 -0.9616
H 0.5520 -1.1790 -1.7999
H 1.5919 -1.4690 0.3804
H 0.0066 -1.4043 1.1841

19
FC(F)(F)N1CCNCC1 conformer 2, 0.62 kcal/mol
F 0.7666 2.7109 -0.1759
C 1.4168 1.5831 -0.5554
F 1.6682 1.7227 -1.8568
F 2.5797 1.5911 0.0956
N 0.7100 0.4030 -0.3048
C -0.5385 0.2988 -1.0662
C -1.1100 -1.0985 -0.8798
N -1.3150 -1.4606 0.5161
C -0.0969 -1.2455 1.2855
C 0.4853 0.1503 1.1216
H -0.3262 0.4844 -2.1163
H -1.2655 1.0457 -0.7194
H -0.4190 -1.8222 -1.3156
H -2.0578 -1.1783 -1.4104
H -2.0621 -0.8969 0.9040
H 0.6425 -1.9762 0.9531
H -0.3043 -1.4330 2.3380
H -0.2081 0.8921 1.5407
H 1.4343 0.2290 1.6462

19
FC(F)(F)N1CCNCC1 conformer 3, 2.12 kcal/mol
F 2.5644 -1.1427 0.9017
C 1.8111 -0.8153 -0.1506
F 1.0820 -1.9318 -0.4350
F 2.6163 -0.6415 -1.2007
N 1.0718 0.3340 0.1050
C 0.3316 0.8915 -1.0307
C -1.0507 0.2774 -1.1926
N -1.7774 0.4378 0.0626
C -1.1051 -0.2787 1.1414
C 0.2753 0.3300 1.3354
H 0.2180 1.9581 -0.8345
H 0.9243 0.7708 -1.9332
H -1.5840 0.8089 -1.9801
H -0.9529 -0.7743 -1.4911
H -2.7234 0.0985 -0.0405
H -1.6792 -0.1549 2.0591
H -1.0082 -1.3526 0.9374
H 0.8287 -0.1874 2.1140
H 0.1573 1.3722 1.6324

19
FC(F)(F)N1CCNCC1 conformer 4, 6.22 kcal/mol
F 2.5041 1.3528 0.8775
C 1.3314 1.6726 0.3279
F 0.7051 2.4718 1.2281
F 1.5643 2.4332 -0.7423
N 0.6129 0.5319 -0.0253
C 0.3435 -0.3860 1.0793
C 0.0442 -1.7645 0.4721
N -0.6073 -1.6760 -0.8353
C -1.4280 -0.4788 -0.9073
C -0.6055 0.8169 -0.7975
H 1.2134 -0.4355 1.7282
H -0.5013 -0.0288 1.6788
H -0.5971 -2.3232 1.1564
H 0.9687 -2.3257 0.3507
H 0.1070 -1.6225 -1.5494
H -1.9896 -0.4734 -1.8393
H -2.1563 -0.5315 -0.0971
H -1.2041 1.6026 -0.3222
H -0.3053 1.1641 -1.7835

### Cc1ccc(C(=O)/C=C/[C@@H](O)OC(F)(F)F)cc1

conformer	shape	relative energy (kcal/mol)
1	C4-C5-C6-O7 167°; C5-C6-C8-C9 163°; C8-C9-C10-O11 7°; C9-C10-O11-H27 -172°; C9-C10-O12-C13 150°	0.00
2	C4-C5-C6-O7 167°; C5-C6-C8-C9 170°; C8-C9-C10-O11 -125°; C9-C10-O11-H27 48°; C9-C10-O12-C13 149°	0.27
3	C4-C5-C6-O7 -176°; C5-C6-C8-C9 -171°; C8-C9-C10-O11 -124°; C9-C10-O11-H27 47°; C9-C10-O12-C13 149°	0.35
4	C4-C5-C6-O7 -167°; C5-C6-C8-C9 -172°; C8-C9-C10-O11 16°; C9-C10-O11-H27 55°; C9-C10-O12-C13 149°	0.74
5	C4-C5-C6-O7 -152°; C5-C6-C8-C9 32°; C8-C9-C10-O11 11°; C9-C10-O11-H27 -170°; C9-C10-O12-C13 150°	0.98

### OB(O)/C=C/C=C/C=C\[SiH3]

conformer	shape	relative energy (kcal/mol)
1	H11-O1-B2-O3 180°; O1-B2-O3-H12 0°; O1-B2-C4-C5 -180°; C4-C5-C6-C7 -180°; C6-C7-C8-C9 -180°	0.00
2	H11-O1-B2-O3 0°; O1-B2-O3-H12 0°; O1-B2-C4-C5 179°; C4-C5-C6-C7 180°; C6-C7-C8-C9 179°	2.40
3	H11-O1-B2-O3 0°; O1-B2-O3-H12 0°; O1-B2-C4-C5 179°; C4-C5-C6-C7 180°; C6-C7-C8-C9 -179°	2.41
4	H11-O1-B2-O3 0°; O1-B2-O3-H12 177°; O1-B2-C4-C5 172°; C4-C5-C6-C7 -24°; C6-C7-C8-C9 -180°	3.60

### OB(O)/C=C/C=C\C=C\[SiH3]

conformer	shape	relative energy (kcal/mol)
1	H11-O1-B2-O3 0°; O1-B2-O3-H12 -180°; O1-B2-C4-C5 1°; C4-C5-C6-C7 180°; C6-C7-C8-C9 180°	0.00
2	H11-O1-B2-O3 0°; O1-B2-O3-H12 0°; O1-B2-C4-C5 2°; C4-C5-C6-C7 -178°; C6-C7-C8-C9 179°	2.45
3	H11-O1-B2-O3 0°; O1-B2-O3-H12 0°; O1-B2-C4-C5 1°; C4-C5-C6-C7 41°; C6-C7-C8-C9 -175°	5.81